**Computed conformers of CC(C)/N=C\C=C/Cc1ccccc1 (gas phase, atoms numbered as in the SMILES, hydrogens last, ±0.4 kJ/mol)**

conformer	shape	relative energy (kJ/mol)
1	C1-C2-N4-C5 146°; N4-C5-C6-C7 -175°; C6-C7-C8-C9 -115°; C7-C8-C9-C10 68°	0.00
2	C1-C2-N4-C5 150°; N4-C5-C6-C7 -180°; C6-C7-C8-C9 111°; C7-C8-C9-C10 118°	0.05
3	C1-C2-N4-C5 150°; N4-C5-C6-C7 179°; C6-C7-C8-C9 -116°; C7-C8-C9-C10 -101°	0.26
4	C1-C2-N4-C5 88°; N4-C5-C6-C7 -180°; C6-C7-C8-C9 -113°; C7-C8-C9-C10 81°	0.65
5	C1-C2-N4-C5 149°; N4-C5-C6-C7 -179°; C6-C7-C8-C9 77°; C7-C8-C9-C10 -135°	6.18